Calculated conformers (gas phase, atoms numbered as in the SMILES, hydrogens last, machine-learned potential, ±0.4 kJ/mol)

Nc1ccccc1OC(=O)c1cccc(OC(=O)c2ccc[nH]2)c1:

conformer,shape,relative energy (kJ/mol)
1,H25-N1-C2-C3 8°; C6-C7-O8-C9 -122°; C7-O8-C9-O10 -3°; O8-C9-C11-C12 3°; C14-C15-O16-C17 -57°; hydrogen bond N1-H···O10 2.11 Å,0.00
2,H25-N1-C2-C3 135°; C6-C7-O8-C9 -121°; C7-O8-C9-O10 -4°; O8-C9-C11-C12 -179°; C14-C15-O16-C17 -122°; hydrogen bond N1-H···O10 2.11 Å,0.68
3,H25-N1-C2-C3 31°; C6-C7-O8-C9 -58°; C7-O8-C9-O10 3°; O8-C9-C11-C12 179°; C14-C15-O16-C17 -129°,1.14
4,H25-N1-C2-C3 -158°; C6-C7-O8-C9 -71°; C7-O8-C9-O10 1°; O8-C9-C11-C12 176°; C14-C15-O16-C17 -60°,2.43
5,H25-N1-C2-C3 -29°; C6-C7-O8-C9 87°; C7-O8-C9-O10 2°; O8-C9-C11-C12 2°; C14-C15-O16-C17 -94°,3.88

O=[N+]([O-])C/C=C\[C@H]1CO1:

conformer,shape,relative energy (kJ/mol)
1,O1-N2-C4-C5 97°; N2-C4-C5-C6 109°; C5-C6-C7-C8 -61°,0.00
2,O1-N2-C4-C5 122°; N2-C4-C5-C6 -135°; C5-C6-C7-C8 -91°,3.27
3,O1-N2-C4-C5 56°; N2-C4-C5-C6 125°; C5-C6-C7-C8 144°,3.31
4,O1-N2-C4-C5 -60°; N2-C4-C5-C6 -130°; C5-C6-C7-C8 -94°,3.38
5,O1-N2-C4-C5 -72°; N2-C4-C5-C6 -117°; C5-C6-C7-C8 61°,6.99